# Conformers (computed, isolated molecules, atoms numbered as in the SMILES, hydrogens last, ±0.004 eV)

## O=C(CO)O/N=C\c1ccc(Cl)cc1

| conformer | shape | relative energy (eV) |
| --- | --- | --- |
| 1 | O1-C2-C3-O4 0°; C2-C3-O4-H17 0°; O1-C2-O5-N6 179°; C2-O5-N6-C7 179°; N6-C7-C8-C9 -2°; hydrogen bond O4-H···O1 2.06 Å | 0.000 |
| 2 | O1-C2-C3-O4 1°; C2-C3-O4-H17 -2°; O1-C2-O5-N6 1°; C2-O5-N6-C7 178°; N6-C7-C8-C9 -174°; hydrogen bond O4-H···O1 2.09 Å | 0.072 |

## O=C(CO)O/N=C/c1ccncc1

| conformer | shape | relative energy (eV) |
| --- | --- | --- |
| 1 | O1-C2-C3-O4 1°; C2-C3-O4-H16 -1°; O1-C2-O5-N6 180°; C2-O5-N6-C7 180°; N6-C7-C8-C9 0°; hydrogen bond O4-H···O1 2.06 Å | 0.000 |
| 2 | O1-C2-C3-O4 1°; C2-C3-O4-H16 -2°; O1-C2-O5-N6 1°; C2-O5-N6-C7 -178°; N6-C7-C8-C9 179°; hydrogen bond O4-H···O1 2.10 Å | 0.015 |
| 3 | O1-C2-C3-O4 -122°; C2-C3-O4-H16 -68°; O1-C2-O5-N6 -174°; C2-O5-N6-C7 176°; N6-C7-C8-C9 -175°; hydrogen bond O4-H···N6 2.10 Å | 0.131 |
| 4 | O1-C2-C3-O4 158°; C2-C3-O4-H16 51°; O1-C2-O5-N6 0°; C2-O5-N6-C7 -177°; N6-C7-C8-C9 -179° | 0.153 |

## O=C(CO)O/N=C\c1ccncc1

| conformer | shape | relative energy (eV) |
| --- | --- | --- |
| 1 | O1-C2-C3-O4 0°; C2-C3-O4-H16 0°; O1-C2-O5-N6 179°; C2-O5-N6-C7 179°; N6-C7-C8-C9 178°; hydrogen bond O4-H···O1 2.06 Å | 0.000 |
| 2 | O1-C2-C3-O4 2°; C2-C3-O4-H16 -2°; O1-C2-O5-N6 0°; C2-O5-N6-C7 178°; N6-C7-C8-C9 12°; hydrogen bond O4-H···O1 2.10 Å | 0.064 |
| 3 | O1-C2-C3-O4 -122°; C2-C3-O4-H16 -70°; O1-C2-O5-N6 -174°; C2-O5-N6-C7 176°; N6-C7-C8-C9 0°; hydrogen bond O4-H···N6 2.11 Å | 0.111 |

## O=C(COC(F)(F)F)O/N=C/C(F)F

| conformer | shape | relative energy (eV) |
| --- | --- | --- |
| 1 | O1-C2-C3-O4 166°; C2-C3-O4-C5 -89°; C3-O4-C5-F6 54°; O1-C2-O9-N10 -1°; C2-O9-N10-C11 -178° | 0.000 |
| 2 | O1-C2-C3-O4 5°; C2-C3-O4-C5 94°; C3-O4-C5-F6 -174°; O1-C2-O9-N10 2°; C2-O9-N10-C11 -179° | 0.002 |
| 3 | O1-C2-C3-O4 -1°; C2-C3-O4-C5 98°; C3-O4-C5-F6 -53°; O1-C2-O9-N10 180°; C2-O9-N10-C11 178° | 0.010 |
| 4 | O1-C2-C3-O4 -1°; C2-C3-O4-C5 -179°; C3-O4-C5-F6 -60°; O1-C2-O9-N10 0°; C2-O9-N10-C11 180° | 0.011 |
| 5 | O1-C2-C3-O4 -169°; C2-C3-O4-C5 -177°; C3-O4-C5-F6 -179°; O1-C2-O9-N10 1°; C2-O9-N10-C11 -178° | 0.018 |

## O=C(COC(F)(F)F)O/N=C/CCl

| conformer | shape | relative energy (eV) |
| --- | --- | --- |
| 1 | O1-C2-C3-O4 0°; C2-C3-O4-C5 -97°; C3-O4-C5-F6 174°; O1-C2-O9-N10 -179°; C2-O9-N10-C11 -176° | 0.000 |
| 2 | O1-C2-C3-O4 -165°; C2-C3-O4-C5 88°; C3-O4-C5-F6 -174°; O1-C2-O9-N10 2°; C2-O9-N10-C11 180° | 0.002 |
| 3 | O1-C2-C3-O4 6°; C2-C3-O4-C5 94°; C3-O4-C5-F6 -53°; O1-C2-O9-N10 3°; C2-O9-N10-C11 -177° | 0.007 |
| 4 | O1-C2-C3-O4 -164°; C2-C3-O4-C5 88°; C3-O4-C5-F6 -173°; O1-C2-O9-N10 5°; C2-O9-N10-C11 -174° | 0.008 |
| 5 | O1-C2-C3-O4 3°; C2-C3-O4-C5 95°; C3-O4-C5-F6 -174°; O1-C2-O9-N10 -1°; C2-O9-N10-C11 178° | 0.011 |

## O=C(COC(F)(F)F)O/N=C\CCl

| conformer | shape | relative energy (eV) |
| --- | --- | --- |
| 1 | O1-C2-C3-O4 1°; C2-C3-O4-C5 -97°; C3-O4-C5-F6 53°; O1-C2-O9-N10 -179°; C2-O9-N10-C11 -180° | 0.000 |
| 2 | O1-C2-C3-O4 0°; C2-C3-O4-C5 -178°; C3-O4-C5-F6 -179°; O1-C2-O9-N10 180°; C2-O9-N10-C11 180° | 0.005 |
| 3 | O1-C2-C3-O4 174°; C2-C3-O4-C5 -93°; C3-O4-C5-F6 173°; O1-C2-O9-N10 2°; C2-O9-N10-C11 -172° | 0.020 |